## Tautomeric equilibria (calculated, isolated molecules, 298.15 K, ±0.3 to 0.9 kcal/mol)

| tautomer A | tautomer B | ΔH (A to B) (kcal/mol) | ΔG (A to B) (kcal/mol) |
| --- | --- | --- | --- |
| CCC(=O)OCC(C)C | CC=C(O)OCC(C)C | 25.5 | 25.2 |
| FC(F)C(=S)CCl | FC(F)=C(S)CCl | 0.4 | 0.4 |
| FC(F)C(=S)CCl | FC(F)C(S)=CCl | -4.9 | -4.9 |
| CC(=O)C(O)C(C)=O | CC(=O)C(O)=C(C)O | 2.8 | 3.5 |
| CC(=O)C(O)C(C)=O | C=C(O)C(O)=C(C)O | 20.0 | 20.9 |
| CC(=O)C(O)C(C)=O | C=C(O)C(O)C(C)=O | 10.8 | 11.5 |
| CC(=O)C(O)C(C)=O | CC(=O)C(=O)C(C)O | 5.4 | 5.3 |
| FC(F)NC(=S)NOC(F)(F)F | FC(F)N=C(S)NOC(F)(F)F | 11.8 | 11.9 |
| FC(F)NC(=S)NOC(F)(F)F | FC(F)NC(S)=NOC(F)(F)F | 2.5 | 2.2 |
| O=C(Cc1ccncc1)N=CS | OC(C=C1C=CNC=C1)=NC=S | 8.4 | 9.3 |
| O=C(Cc1ccncc1)N=CS | OC(Cc1ccncc1)=NC=S | 0.9 | 1.5 |
| O=C(Cc1ccncc1)N=CS | O=C(Cc1ccncc1)NC=S | -11.1 | -11.0 |
| O=C(Cc1ccncc1)N=CS | O=C(C=C1C=CNC=C1)N=CS | 10.0 | 9.9 |
| CCNS(=O)(=O)CC(=O)O | CCNS(=O)(=O)C=C(O)O | 14.2 | 14.9 |
| O=S(=O)(c1cnn[nH]1)c1ccnn1COC1CCCS1 | O=S(=O)(c1c[nH]nn1)c1ccnn1COC1CCCS1 | 2.9 | 2.3 |
| O=S(=O)(c1cnn[nH]1)c1ccnn1COC1CCCS1 | O=S(=O)(c1cn[nH]n1)c1ccnn1COC1CCCS1 | 1.3 | 0.7 |
| CCC=NCNC(C)=O | CCC=NCN=C(C)O | 10.1 | 11.0 |
| CCC=NCNC(C)=O | C=C(O)NCN=CCC | 24.0 | 24.8 |